## Calculated reaction energies (gas phase, 298.15 K, from a machine-learned potential, ±0.7 kcal/mol)

| reaction | type | heat of reaction (kcal/mol) |
| --- | --- | --- |
| CS(=O)C(C)(O)C#N + water, O ⇌ CS(=O)C(C)(O)C(N)=O | addition of water to the C≡N bond | -26.6 |
| CS(=O)C(C)(O)C#N ⇌ C=C(C#N)S(C)=O + water, O | loss of water | 13.1 |
| CS(=O)C(O)(C#N)CC1CCC1 + methane, C ⇌ acetonitrile, CC#N + CS(=O)C(O)CC1CCC1 | exchange of groups with methane | -0.9 |
| CS(=O)C(O)(C#N)CC1CCC1 + chlorine, ClCl ⇌ CS(=O)C(O)(C#N)CC1(Cl)CCC1 + hydrogen chloride, Cl | chlorination of a saturated carbon | -29.5 |
| CS(=O)CC(O)(C#N)S(C)=O + methane, C ⇌ CS(=O)C(C)(O)C#N + dimethyl sulfoxide, CS(C)=O | exchange of groups with methane | 1.2 |
| CS(=O)CC(O)(C#N)S(C)=O + water, O ⇌ CS(=O)CC(O)(C(N)=O)S(C)=O | addition of water to the C≡N bond | -25.0 |
| CS(=O)CC(O)C#N + water, O ⇌ CS(=O)CC(O)C(N)=O | addition of water to the C≡N bond | -26.0 |
| CS(=O)CC(O)C#N + chlorine, ClCl ⇌ CS(=O)C(Cl)C(O)C#N + hydrogen chloride, Cl | chlorination of a saturated carbon | -26.5 |
| CSC(O)(C#N)C[N+](=O)[O-] + methane, C ⇌ hydrogen cyanide, C#N + CSC(C)(O)C[N+](=O)[O-] | exchange of groups with methane | -0.4 |
| CSC(O)(C#N)C[N+](=O)[O-] + chlorine, ClCl ⇌ N#CC(O)(C[N+](=O)[O-])SCCl + hydrogen chloride, Cl | chlorination of a saturated carbon | -23.6 |
| CSCC(O)(C#N)OC(C)=O + chlorine, ClCl ⇌ CSC(Cl)C(O)(C#N)OC(C)=O + hydrogen chloride, Cl | chlorination of a saturated carbon | -23.6 |
| CSCC(O)(C#N)OC(C)=O + methane, C ⇌ hydrogen cyanide, C#N + CSCC(C)(O)OC(C)=O | exchange of groups with methane | -0.5 |
| CSCC(O)(C#N)c1ccncc1 + chlorine, ClCl ⇌ N#CC(O)(CSCCl)c1ccncc1 + hydrogen chloride, Cl | chlorination of a saturated carbon | -26.6 |
| CSCC(O)(C#N)c1ccncc1 + hydrogen peroxide, OO ⇌ CS(=O)CC(O)(C#N)c1ccncc1 + water, O | oxidation of the sulfur atom with hydrogen peroxide | -51.9 |
| CSCC(O)C#N ⇌ CSCC(=O)C#N + hydrogen, [H][H] | loss of hydrogen from the alcohol | 20.7 |
| CSCC(O)C#N + water, O ⇌ CSCC(O)C(N)=O | addition of water to the C≡N bond | -23.6 |
| C[Si](C)(C)CC(O)(C#N)CF + chlorine, ClCl ⇌ C[Si](C)(CCl)CC(O)(C#N)CF + hydrogen chloride, Cl | chlorination of a saturated carbon | -26.9 |
| C[Si](C)(C)CC(O)(C#N)CF + methane, C ⇌ CC[Si](C)(C)C + N#CC(O)CF | exchange of groups with methane | 9.3 |
| C[Si](C)(C)CC(O)(C#N)c1ccc([N+](=O)[O-])cc1 + water, O ⇌ C[Si](C)(C)CC(O)(C(N)=O)c1ccc([N+](=O)[O-])cc1 | addition of water to the C≡N bond | -22.9 |
| C[Si](C)(C)CC(O)(C#N)c1ccc([N+](=O)[O-])cc1 + 3 hydrogen, [H][H] ⇌ C[Si](C)(C)CC(O)(C#N)c1ccc(N)cc1 + 2 water, O | reduction of the nitro group with hydrogen | -111.1 |
| Cc1ccc(C(C)(O)C#N)cc1 + nitric acid, O[N+](=O)[O-] ⇌ Cc1ccc(C(C)(O)C#N)c([N+](=O)[O-])c1 + water, O | nitration of the aromatic ring with nitric acid | -25.3 |
| Cc1ccc(C(C)(O)C#N)cc1 + chlorine, ClCl ⇌ Cc1ccc(C(C)(O)C#N)cc1Cl + hydrogen chloride, Cl | chlorination of the aromatic ring | -29.9 |
| Cc1ccc(C(O)(C#N)CC(C)(C)C)cc1 ⇌ Cc1ccc(C(C#N)=CC(C)(C)C)cc1 + water, O | loss of water | 3.6 |
| Cc1ccc(C(O)(C#N)CC(C)(C)C)cc1 + methane, C ⇌ CC(C)(C)CC(O)C#N + Cc1ccc(C)cc1 | exchange of groups with methane | 4.7 |